Calculated proton affinities of CS(=O)(=O)c1cc(S)cc(C2CC2)c1 (gas phase, 298.15 K, machine-learned potential, ±0.6 kcal/mol)

| ion formed | atom | proton affinity (kcal/mol) |
| --- | --- | --- |
| CS(=O)(=[OH+])c1cc(S)cc(C2CC2)c1 | O | 198.1 |
| CS(=O)(=O)c1cc([SH2+])cc(C2CC2)c1 | S | 185.9 |